Vibrations (calculated, isolated molecules, harmonic)

**C#CC/C(CCN)=N\C, C7H12N2**

Frequencies (harmonic, cm-1): 38, 57, 86, 127, 146, 211, 264, 292, 302, 342, 356, 410, 470, 551, 648, 654, 658, 771, 868, 890, 915, 953, 967, 1046, 1081, 1105, 1121, 1132, 1176, 1207, 1238, 1264, 1325, 1356, 1406, 1435, 1438, 1457, 1478, 1500, 1505, 1525, 1655, 1727, 2177, 3005, 3016, 3019, 3056, 3060, 3078, 3087, 3102, 3131, 3464, 3504, 3589
Zero-point energy: 4.925 eV
Entropy at 298.15 K (vibrations below 60 cm^-1 counted as 60): 426.4 J/(mol K)
Rotational constants (GHz): 2.146, 1.058, 0.906

**N#CC[C@H]1N[C@@H]1F, C4H5FN2**

Frequencies (harmonic, cm-1): 78, 129, 252, 311, 360, 405, 534, 648, 790, 851, 929, 952, 982, 1049, 1104, 1148, 1171, 1233, 1268, 1306, 1339, 1375, 1477, 1492, 2300, 3064, 3109, 3177, 3186, 3510
Zero-point energy: 2.451 eV
Entropy at 298.15 K (vibrations below 60 cm^-1 counted as 60): 340.4 J/(mol K)
Rotational constants (GHz): 5.704, 1.668, 1.533

**CC(=O)CCC(=C=O)c1ccc(C(F)(F)F)cc1, C13H11F3O2**

Frequencies (harmonic, cm-1): 5, 22, 48, 52, 64, 75, 101, 114, 133, 161, 186, 243, 283, 311, 337, 390, 402, 418, 431, 460, 470, 510, 526, 560, 585, 600, 612, 645, 672, 712, 748, 761, 792, 844, 848, 859, 923, 963, 970, 986, 1021, 1032, 1041, 1085, 1099, 1139, 1173, 1192, 1203, 1213, 1218, 1249, 1283, 1319, 1352, 1362, 1366, 1381, 1402, 1418, 1455, 1459, 1474, 1486, 1489, 1562, 1619, 1665, 1773, 2175, 3027, 3045, 3059, 3074, 3114, 3116, 3166, 3172, 3199, 3202, 3217
Zero-point energy: 5.822 eV
Entropy at 298.15 K (vibrations below 60 cm^-1 counted as 60): 563.4 J/(mol K)
Rotational constants (GHz): 0.868, 0.178, 0.165